Geometry of CN(C)[C@@H]1[C@H]2CSCO[C@@H]2N[C@H]1F, C8H15FN2OS (computed, isolated molecules, Å, at the energy minimum)

Rotational constants (GHz): 1.096, 0.528, 0.391

28
C8H15FN2OS
C -2.26 -1.57 -1.45
N -1.52 -0.35 -1.16
C -2.43 0.63 -0.59
C -0.40 -0.65 -0.28
C 0.34 0.59 0.24
C -0.02 1.17 1.59
S 1.07 2.59 1.91
C 2.66 1.77 1.56
O 2.72 1.14 0.30
C 1.79 0.10 0.27
N 1.87 -0.64 -0.97
C 0.69 -1.43 -1.04
F 0.88 -2.67 -0.39
H -2.72 -2.00 -0.55
H -1.61 -2.32 -1.88
H -3.05 -1.35 -2.17
H -2.84 0.31 0.38
H -3.26 0.78 -1.28
H -1.93 1.59 -0.46
H -0.72 -1.28 0.56
H 0.31 1.36 -0.53
H 0.09 0.43 2.38
H -1.03 1.56 1.63
H 3.41 2.55 1.58
H 2.86 1.05 2.35
H 1.95 -0.54 1.15
H 2.72 -1.15 -1.11
H 0.43 -1.68 -2.06